## Vibrations (calculated, isolated molecules, harmonic)

### NNC(F)(F)N(C[C@@](Cl)(Br)/C=N/O)c1nnon1, C5H7BrClF2N7O2

Harmonic vibrations (cm^-1): 24, 39, 54, 63, 75, 76, 105, 140, 159, 176, 186, 195, 221, 245, 313, 323, 334, 344, 369, 396, 405, 427, 433, 493, 513, 544, 608, 656, 669, 682, 694, 698, 750, 763, 806, 897, 946, 954, 966, 973, 1037, 1051, 1069, 1101, 1115, 1164, 1179, 1207, 1226, 1284, 1301, 1342, 1364, 1377, 1409, 1441, 1476, 1496, 1508, 1605, 1689, 1693, 3094, 3156, 3170, 3479, 3574, 3583, 3835
Zero-point energy: 423 kJ/mol
Entropy at 298.15 K (vibrations below 60 cm^-1 counted as 60): 578.3 J/(mol K)
Rotational constants (GHz): 0.400, 0.245, 0.214

### NNC(F)(F)c1cccc(NC(=O)c2cccnc2)c1, C13H12F2N4O

Harmonic vibrations (cm^-1): 18, 21, 42, 57, 68, 93, 142, 161, 183, 208, 237, 254, 289, 310, 322, 338, 391, 404, 414, 447, 468, 487, 538, 550, 568, 598, 628, 629, 668, 705, 717, 718, 742, 748, 797, 819, 840, 894, 902, 912, 940, 950, 959, 989, 1007, 1015, 1015, 1042, 1056, 1074, 1104, 1130, 1135, 1142, 1167, 1192, 1217, 1219, 1253, 1270, 1294, 1327, 1340, 1349, 1367, 1369, 1446, 1451, 1507, 1515, 1533, 1581, 1617, 1638, 1646, 1664, 1690, 1745, 3154, 3176, 3180, 3197, 3204, 3217, 3226, 3257, 3470, 3548, 3580, 3634
Zero-point energy: 641 kJ/mol
Entropy at 298.15 K (vibrations below 60 cm^-1 counted as 60): 559.7 J/(mol K)
Rotational constants (GHz): 0.765, 0.139, 0.127

### NNC(F)(F)n1cnnc1, C3H5F2N5

Harmonic vibrations (cm^-1): 53, 84, 163, 209, 255, 328, 398, 417, 456, 556, 616, 674, 682, 714, 765, 840, 868, 930, 950, 988, 1033, 1105, 1165, 1181, 1227, 1233, 1288, 1344, 1360, 1421, 1508, 1515, 1543, 1695, 3285, 3294, 3485, 3570, 3594
Zero-point energy: 280 kJ/mol
Entropy at 298.15 K (vibrations below 60 cm^-1 counted as 60): 384.4 J/(mol K)
Rotational constants (GHz): 2.338, 1.085, 0.979